A distorted molecule: calculated positions (Å), relaxed positions (Å), forces (eV/Å, ±0.009) and work on the way back, half of force times distance (eV); atoms in the order of the SMILES, hydrogens last

C=CO[C@H](C)/C=C\COC

atom x y z x0 y0 z0 Fx Fy Fz work
C1 3.071 0.376 -0.754 2.973 0.351 -0.725 -3.296 0.218 1.845 0.186
C2 2.746 -0.816 -1.195 2.703 -0.879 -1.166 -2.729 -4.369 -1.094 0.180
O3 1.519 -1.700 -1.156 1.564 -1.594 -1.025 0.609 5.113 3.682 0.526
C4 0.479 -0.957 -0.100 0.493 -0.988 -0.294 -2.655 -3.854 -11.567 1.163
C5 -0.485 -2.091 0.122 -0.467 -2.115 0.035 30.295 -21.615 -9.200 0.932
C6 -0.272 0.294 -1.239 -0.164 0.069 -1.133 2.728 -4.054 6.274 0.936
C7 -0.669 1.369 -0.580 -0.643 1.231 -0.685 0.209 -3.307 -2.915 0.384
C8 -0.608 1.639 0.793 -0.555 1.679 0.752 -5.289 4.175 1.598 -0.089
O9 -1.112 0.710 1.667 -1.141 0.776 1.672 -1.862 -0.770 -0.792 0.000
C10 -2.524 0.674 1.409 -2.544 0.715 1.533 -1.760 0.135 3.092 0.212
H11 3.968 0.777 -1.066 3.952 0.757 -0.919 1.723 0.852 -0.187 -0.036
H12 2.334 0.926 -0.080 2.261 0.964 -0.197 1.337 -0.472 -1.240 0.015
H13 3.256 -1.597 -1.710 3.437 -1.456 -1.712 1.833 0.723 -0.752 0.218
H14 0.931 -0.550 0.623 0.888 -0.561 0.630 3.623 2.880 5.442 -0.075
H15 -0.672 -2.573 -0.916 -0.875 -2.541 -0.880 0.220 1.385 0.840 0.015
H16 -1.066 -1.654 0.219 -1.281 -1.733 0.646 -31.285 19.662 7.532 4.195
H17 -0.026 -3.059 0.437 0.055 -2.896 0.583 -0.935 1.363 1.707 0.198
H18 -0.303 -0.112 -2.205 -0.267 -0.186 -2.182 -0.164 0.196 -1.263 -0.025
H19 -1.048 1.872 -1.328 -1.124 1.898 -1.389 -2.613 4.363 -2.687 0.238
H20 -1.003 2.794 1.054 -1.016 2.667 0.861 0.640 -2.878 -0.658 0.242
H21 0.320 1.669 0.948 0.488 1.765 1.063 7.602 0.549 2.037 0.782
H22 -2.942 0.040 2.336 -2.912 0.036 2.297 0.659 1.054 -2.407 0.055
H23 -2.859 0.162 0.343 -2.833 0.341 0.548 0.857 1.875 2.704 0.456
H24 -2.866 1.860 1.775 -2.994 1.702 1.682 0.250 -3.224 -1.990 0.331

Sum of the work: 11.038 eV. Energy above the relaxed shape: 11.771 eV